## Computed enthalpies of homolysis (isolated molecules, 298.15 K, machine-learned potential, ±0.5 kcal/mol)

### COP(OC)OCCl

bond: radicals formed, enthalpy of homolysis (kcal/mol)
- C-O: COP([O])OC + [CH2]Cl, 57.7
- C-O: [CH3] (methyl radical) + COP([O])OCCl, 59.4
- C-Cl: [CH2]OP(OC)OC + [Cl] (chlorine atom), 83.3
- O-P: CO[P]OC + [O]CCl, 94.0
- O-P: C[O] (methoxy radical) + CO[P]OCCl, 95.6
- C-H: COP(OC)O[CH]Cl + [H] (hydrogen atom), 97.1
- C-H: [CH2]OP(OC)OCCl + [H] (hydrogen atom), 98.6

### COP(OC)OCN

- C-O: [CH3] (methyl radical) + COP([O])OCN, 55.9
- C-O: COP([O])OC + [CH2]N, 56.8
- C-N: [CH2]OP(OC)OC + [NH2] (amino radical), 89.5
- O-P: C[O] (methoxy radical) + CO[P]OCN, 93.8
- O-P: CO[P]OC + NC[O], 94.9
- C-H: COP(OC)O[CH]N + [H] (hydrogen atom), 96.5
- C-H: [CH2]OP(OC)OCN + [H] (hydrogen atom), 97.3
- N-H: COP(OC)OC[NH] + [H] (hydrogen atom), 102.4

### COP(OC)OCO

- C-O: [CH3] (methyl radical) + COP([O])OCO, 56.5
- C-O: COP([O])OC + [CH2]O, 62.4
- O-P: CO[P]OC + [O]CO, 94.6
- O-P: C[O] (methoxy radical) + CO[P]OCO, 95.3
- C-H: COP(OC)O[CH]O + [H] (hydrogen atom), 95.6
- C-H: [CH2]OP(OC)OCO + [H] (hydrogen atom), 98.0
- C-O: [CH2]OP(OC)OC + [OH] (hydroxyl radical), 99.4
- O-H: COP(OC)OC[O] + [H] (hydrogen atom), 105.5

### COP(OC)OCSC

- C-O: COP([O])OC + [CH2]SC, 51.5
- C-O: [CH3] (methyl radical) + COP([O])OCSC, 57.7
- C-S: [CH2]OP(OC)OC + C[S], 71.9
- C-S: COP(OC)OC[S] + [CH3] (methyl radical), 74.1
- C-H: COP(OC)O[CH]SC + [H] (hydrogen atom), 93.7
- O-P: CO[P]OC + CSC[O], 93.7
- C-H: [CH2]SCOP(OC)OC + [H] (hydrogen atom), 94.7
- O-P: C[O] (methoxy radical) + CO[P]OCSC, 94.9
- C-H: [CH2]OP(OC)OCSC + [H] (hydrogen atom), 98.2

### C#CCOS(=O)(=O)O

- C-O: C#C[CH2] + [O]S(=O)(=O)O, 74.5
- O-S: C#CC[O] + O=[S](=O)O, 83.5
- C-H: C#C[CH]OS(=O)(=O)O + [H] (hydrogen atom), 89.2
- O-S: C#CCO[S](=O)=O + [OH] (hydroxyl radical), 92.5
- O-H: C#CCOS([O])(=O)=O + [H] (hydrogen atom), 109.3
- C-C: [C]#C + [CH2]OS(=O)(=O)O, 122.3
- C-H: [C]#CCOS(=O)(=O)O + [H] (hydrogen atom), 133.4

### C=CCCOS(=O)(=O)O

- C-C: [CH2]C=C (allyl radical) + [CH2]OS(=O)(=O)O, 77.8
- O-S: C=CCC[O] + O=[S](=O)O, 85.2
- C-H: C=C[CH]COS(=O)(=O)O + [H] (hydrogen atom), 87.3
- C-O: [CH2]CC=C + [O]S(=O)(=O)O, 91.3
- O-S: C=CCCO[S](=O)=O + [OH] (hydroxyl radical), 92.5
- C-H: C=CC[CH]OS(=O)(=O)O + [H] (hydrogen atom), 100.6
- C-C: [CH]=C (vinyl radical) + [CH2]COS(=O)(=O)O, 101.6
- C-H: C=[C]CCOS(=O)(=O)O + [H] (hydrogen atom), 108.4
- O-H: C=CCCOS([O])(=O)=O + [H] (hydrogen atom), 109.1
- C-H: [CH]=CCCOS(=O)(=O)O + [H] (hydrogen atom), 111.4

### C=CCOS(=O)(=O)O

- C-O: [CH2]C=C (allyl radical) + [O]S(=O)(=O)O, 75.3
- O-S: C=CC[O] + O=[S](=O)O, 85.1
- C-H: C=C[CH]OS(=O)(=O)O + [H] (hydrogen atom), 85.5
- O-S: C=CCO[S](=O)=O + [OH] (hydroxyl radical), 92.8
- C-C: [CH]=C (vinyl radical) + [CH2]OS(=O)(=O)O, 102.2
- O-H: C=CCOS([O])(=O)=O + [H] (hydrogen atom), 109.2
- C-H: C=[C]COS(=O)(=O)O + [H] (hydrogen atom), 110.1
- C-H: [CH]=CCOS(=O)(=O)O + [H] (hydrogen atom), 112.1

### CC#CCOS(=O)(=O)O

- C-O: [CH2]C#CC + [O]S(=O)(=O)O, 76.7
- O-S: CC#CC[O] + O=[S](=O)O, 85.3
- C-H: CC#C[CH]OS(=O)(=O)O + [H] (hydrogen atom), 90.2
- C-H: [CH2]C#CCOS(=O)(=O)O + [H] (hydrogen atom), 92.2
- O-S: CC#CCO[S](=O)=O + [OH] (hydroxyl radical), 93.5
- O-H: CC#CCOS([O])(=O)=O + [H] (hydrogen atom), 110.3
- C-C: [C]#CC + [CH2]OS(=O)(=O)O, 124.2
- C-C: [CH3] (methyl radical) + [C]#CCOS(=O)(=O)O, 128.1